A relaxed molecule, calculated positions (bohr). Atoms in the order of the SMILES, hydrogens last

## COCCC(OC)(OC)C(=O)OC

C1: at (4.924, -2.378, 3.133)
O2: at (3.805, -0.244, 1.998)
C3: at (3.690, -0.493, -0.662)
C4: at (1.782, 1.395, -1.660)
C5: at (-0.952, 0.519, -1.317)
O6: at (-1.256, -1.502, -2.984)
C7: at (-3.723, -2.568, -3.078)
O8: at (-2.723, 2.447, -1.747)
C9: at (-2.555, 3.602, -4.160)
C10: at (-1.366, -0.319, 1.440)
O11: at (-1.437, -2.492, 2.113)
O12: at (-1.540, 1.660, 2.977)
C13: at (-1.602, 1.015, 5.602)
H14: at (5.045, -2.007, 5.150)
H15: at (6.828, -2.709, 2.395)
H16: at (3.769, -4.063, 2.815)
H17: at (3.117, -2.412, -1.178)
H18: at (5.557, -0.133, -1.477)
H19: at (2.090, 1.666, -3.676)
H20: at (2.031, 3.195, -0.692)
H21: at (-4.244, -3.393, -1.268)
H22: at (-3.641, -4.038, -4.505)
H23: at (-5.117, -1.153, -3.624)
H24: at (-0.931, 4.865, -4.279)
H25: at (-4.273, 4.699, -4.384)
H26: at (-2.435, 2.194, -5.662)
H27: at (0.110, -0.001, 6.105)
H28: at (-1.711, 2.799, 6.604)
H29: at (-3.238, -0.153, 6.015)

Bonds of each atom but hydrogen, with their lengths:
C1: O2 2.664, H14 2.054, H15 2.069, H16 2.067
O2: C1 2.664, C3 2.674
C3: O2 2.674, C4 2.864, H17 2.068, H18 2.069
C4: C3 2.864, C5 2.891, H19 2.057, H20 2.059
C5: C4 2.891, O6 2.637, O8 2.653, C10 2.911
O6: C5 2.637, C7 2.689
C7: O6 2.689, H21 2.056, H22 2.050, H23 2.060
O8: C5 2.653, C9 2.680
C9: O8 2.680, H24 2.061, H25 2.051, H26 2.062
C10: C5 2.911, O11 2.276, O12 2.512
O11: C10 2.276
O12: C10 2.512, C13 2.704
C13: O12 2.704, H27 2.053, H28 2.049, H29 2.052